## Conformers (calculated, gas phase, atoms numbered as in the SMILES, hydrogens last, machine-learned potential, ±0.4 kJ/mol)

### C=CCC(=N)F

conformer: shape | relative energy (kJ/mol)
1: C1-C2-C3-C4 -120°; C2-C3-C4-N5 121° | 0.00
2: C1-C2-C3-C4 -116°; C2-C3-C4-N5 -110° | 0.61
3: C1-C2-C3-C4 111°; C2-C3-C4-N5 -11° | 2.37
4: C1-C2-C3-C4 4°; C2-C3-C4-N5 -109° | 2.63
5: C1-C2-C3-C4 118°; C2-C3-C4-N5 112° | 8.84

### C=CCC(=N)N(C)C

1: C1-C2-C3-C4 9°; C2-C3-C4-N5 -93°; C3-C4-N6-C7 -29° | 0.00
2: C1-C2-C3-C4 -129°; C2-C3-C4-N5 -91°; C3-C4-N6-C7 -29° | 1.75
3: C1-C2-C3-C4 -122°; C2-C3-C4-N5 112°; C3-C4-N6-C7 -34° | 2.92
4: C1-C2-C3-C4 -132°; C2-C3-C4-N5 -113°; C3-C4-N6-C7 178° | 5.89

### C=CCC(=N)OC

1: C1-C2-C3-C4 110°; C2-C3-C4-N5 -18°; C3-C4-O6-C7 177° | 0.00
2: C1-C2-C3-C4 -116°; C2-C3-C4-N5 -102°; C3-C4-O6-C7 -177° | 5.92
3: C1-C2-C3-C4 6°; C2-C3-C4-N5 -92°; C3-C4-O6-C7 -177° | 6.04
4: C1-C2-C3-C4 -120°; C2-C3-C4-N5 118°; C3-C4-O6-C7 179° | 13.30
5: C1-C2-C3-C4 -118°; C2-C3-C4-N5 -99°; C3-C4-O6-C7 -177° | 14.00

### C=CCC(=N)Oc1ccccc1

1: C1-C2-C3-C4 117°; C2-C3-C4-N5 -118°; C3-C4-O6-C7 -174°; C4-O6-C7-C8 80° | 0.00
2: C1-C2-C3-C4 -114°; C2-C3-C4-N5 15°; C3-C4-O6-C7 -178°; C4-O6-C7-C8 -101° | 0.13
3: C1-C2-C3-C4 112°; C2-C3-C4-N5 -19°; C3-C4-O6-C7 178°; C4-O6-C7-C8 -117° | 0.34
4: C1-C2-C3-C4 12°; C2-C3-C4-N5 -102°; C3-C4-O6-C7 -177°; C4-O6-C7-C8 -88° | 3.42
5: C1-C2-C3-C4 -120°; C2-C3-C4-N5 114°; C3-C4-O6-C7 177°; C4-O6-C7-C8 -89° | 3.43